Computed interaction energies (gas phase, molecules kept rigid in the shapes that they have in contact, zero with the same shapes far apart, machine-learned potential, ±0.4 kJ/mol)

**Oc1cnc[nH]1 and c1cnc[nH]1, H···N**

| distance (Å) | energy (kJ/mol) |
| --- | --- |
| 1.37 | -23 |
| 1.57 | -52 |
| 1.77 | -58 |
| 1.97 | -55 |
| 2.17 | -48 |
| 2.47 | -37 |
| 2.77 | -28 |
| 3.27 | -18 |
| 3.77 | -12 |
| 4.77 | -5 |
| 5.77 | -3 |
| 7.77 | -1 |

**CN(C)CS and uracil, O=c1cc[nH]c(=O)[nH]1, N···H**

| distance (Å) | energy (kJ/mol) |
| --- | --- |
| 1.47 | -22 |
| 1.67 | -49 |
| 1.87 | -55 |
| 2.07 | -52 |
| 2.27 | -46 |
| 2.57 | -35 |
| 2.87 | -26 |
| 3.37 | -15 |
| 3.87 | -10 |
| 4.87 | -4 |
| 5.87 | -2 |
| 7.87 | -1 |

**C[C@@H](N)N(C)C and ethylene, C=C, N···C**

| distance (Å) | energy (kJ/mol) |
| --- | --- |
| 3.11 | -4 |
| 3.31 | -9 |
| 3.51 | -10 |
| 3.71 | -9 |
| 3.91 | -8 |
| 4.21 | -6 |
| 4.51 | -4 |
| 5.01 | -3 |
| 5.51 | -2 |
| 6.51 | -1 |
| 7.51 | 0 |
| 9.51 | 0 |

**N=C(N)CCl and aniline, Nc1ccccc1, H···N**

| distance (Å) | energy (kJ/mol) |
| --- | --- |
| 1.72 | -23 |
| 1.92 | -38 |
| 2.12 | -42 |
| 2.32 | -40 |
| 2.52 | -35 |
| 2.82 | -28 |
| 3.12 | -21 |
| 3.62 | -13 |
| 4.12 | -8 |
| 5.12 | -3 |
| 6.12 | -1 |
| 8.12 | 0 |